## Effects of one substituent, computed (gas phase, 298.15 K, ±2 kJ/mol)

### Bond dissociation enthalpy

substituent	molecule	product	bond dissociation enthalpy (kJ/mol)
2-oxopropyl	CC(=O)CC(Br)CCc1cccs1	[CH2]C(Br)CC(C)=O + [CH2]c1cccs1	306
H	BrCCCc1cccs1	[CH2]CBr + [CH2]c1cccs1	310
fluoromethyl	FCC(Br)CCc1cccs1	[CH2]C(Br)CF + [CH2]c1cccs1	310
4-fluorophenyl	Fc1ccc(C(Br)CCc2cccs2)cc1	[CH2]C(Br)c1ccc(F)cc1 + [CH2]c1cccs1	313
difluoromethyl	FC(F)C(Br)CCc1cccs1	[CH2]C(Br)C(F)F + [CH2]c1cccs1	316
phenoxy	BrC(CCc1cccs1)Oc1ccccc1	[CH2]C(Br)Oc1ccccc1 + [CH2]c1cccs1	316

### Deprotonation enthalpy

substituent	molecule	product	deprotonation enthalpy (kJ/mol)
dihydroxyboryl	CS(=O)(=O)CSSCB(O)O	CS(=O)(=O)[CH-]SSCB(O)O	1416
carboxy	CS(=O)(=O)CSSCC(=O)O	CS(=O)(=O)[CH-]SSCC(=O)O	1425
dimethylphosphino	CP(C)CSSCS(C)(=O)=O	CP(C)CSS[CH-]S(C)(=O)=O	1432
hydroxymethyl	CS(=O)(=O)CSSCCO	CS(=O)(=O)[CH-]SSCCO	1433
propynyl	CC#CCSSCS(C)(=O)=O	CC#CCSS[CH-]S(C)(=O)=O	1440
ethyl	CCCSSCS(C)(=O)=O	CCCSS[CH-]S(C)(=O)=O	1441
H	CSSCS(C)(=O)=O	CSS[CH-]S(C)(=O)=O	1445

### Proton affinity

substituent	molecule	product	proton affinity (kJ/mol)
chloro	C=CC(Cl)SC#N	C=CC(Cl)SC#[NH+]	792
4-cyanophenyl	C=CC(SC#N)c1ccc(C#N)cc1	C=CC(SC#[NH+])c1ccc(C#N)cc1	807
chloromethyl	C=CC(CCl)SC#N	C=CC(CCl)SC#[NH+]	810
4-pyridyl	C=CC(SC#N)c1ccncc1	C=CC(SC#[NH+])c1ccncc1	812
4-(trifluoromethyl)phenyl	C=CC(SC#N)c1ccc(C(F)(F)F)cc1	C=CC(SC#[NH+])c1ccc(C(F)(F)F)cc1	813
ethyl	C=CC(CC)SC#N	C=CC(CC)SC#[NH+]	823
2-hydroxyethyl	C=CC(CCO)SC#N	C=CC(CCO)SC#[NH+]	826
hydroxymethyl	C=CC(CO)SC#N	C=CC(CO)SC#[NH+]	828
isopropyl	C=CC(SC#N)C(C)C	C=CC(SC#[NH+])C(C)C	829
cyclobutyl	C=CC(SC#N)C1CCC1	C=CC(SC#[NH+])C1CCC1	829
trimethylsilyl	C=CC(SC#N)[Si](C)(C)C	C=CC(SC#[NH+])[Si](C)(C)C	836
benzyl	C=CC(Cc1ccccc1)SC#N	C=CC(Cc1ccccc1)SC#[NH+]	845